# Conformers (computed, isolated molecules, atoms numbered as in the SMILES, hydrogens last, ±0.4 kJ/mol)

## C(#C[C@@H]1CCCc2cccnc2CC1)c1ccnnc1

conformer: shape; energy above the lowest (kJ/mol)
1: differs in other angles; 0.0
2: differs in other angles; 7.4
3: differs in other angles; 7.5
4: differs in other angles; 8.4

## COC(=O)c1cc(C(C)(C)C)oc1SC

conformer: shape | energy above the lowest (kJ/mol)
1: C1-O2-C3-O4 0°; O2-C3-C5-C6 2°; C6-C7-C8-C9 2°; O12-C13-S14-C15 -2° | 0.0
2: C1-O2-C3-O4 0°; O2-C3-C5-C6 -180°; C6-C7-C8-C9 0°; O12-C13-S14-C15 0° | 0.4
3: C1-O2-C3-O4 0°; O2-C3-C5-C6 7°; C6-C7-C8-C9 -1°; O12-C13-S14-C15 119° | 3.3

## N[C@@H](O)/C=C/C(=O)F

1: H9-N1-C2-O3 52°; N1-C2-O3-H12 58°; N1-C2-C4-C5 -134°; C4-C5-C6-O7 -179° | 0.0
2: H9-N1-C2-O3 66°; N1-C2-O3-H12 -65°; N1-C2-C4-C5 -126°; C4-C5-C6-O7 3° | 0.1
3: H9-N1-C2-O3 -80°; N1-C2-O3-H12 -39°; N1-C2-C4-C5 -117°; C4-C5-C6-O7 0° | 0.1
4: H9-N1-C2-O3 71°; N1-C2-O3-H12 -64°; N1-C2-C4-C5 18°; C4-C5-C6-O7 -2° | 1.6
5: H9-N1-C2-O3 62°; N1-C2-O3-H12 -179°; N1-C2-C4-C5 125°; C4-C5-C6-O7 179° | 2.5

14
N[C@@H](O)/C=C/C(=O)F conformer 1, 0.0 kJ/mol
N -0.0429 0.4855 -2.1622
C -0.2475 -0.5097 -1.1444
O 0.7685 -1.4924 -1.0440
C -0.5078 0.1913 0.1592
C 0.0711 -0.1533 1.3105
C -0.1770 0.5503 2.5741
O 0.3155 0.3174 3.6269
F -1.0659 1.5595 2.4488
H 0.1467 0.0475 -3.0525
H 0.7285 1.0988 -1.9334
H -1.1381 -1.0796 -1.4131
H 1.6012 -1.0445 -0.8708
H -1.2079 1.0146 0.1223
H 0.7557 -0.9852 1.3786

14
N[C@@H](O)/C=C/C(=O)F conformer 2, 0.1 kJ/mol
N 1.8845 0.9541 0.4621
C 0.5405 1.0758 -0.0355
O 0.4101 1.0478 -1.4495
C -0.2804 -0.0449 0.5211
C -1.0039 -0.8848 -0.2195
C -1.7578 -1.9612 0.4407
O -1.8647 -2.1960 1.5974
F -2.3795 -2.7395 -0.4723
H 2.4484 1.7538 0.2118
H 2.3247 0.1208 0.0949
H 0.1412 2.0187 0.3513
H 0.8448 1.8248 -1.8056
H -0.2520 -0.1627 1.5965
H -1.0562 -0.8067 -1.2933

14
N[C@@H](O)/C=C/C(=O)F conformer 3, 0.1 kJ/mol
N 1.3751 1.7048 0.2440
C 0.9386 0.4120 0.7395
O 0.0886 0.5981 1.8415
C 0.2114 -0.4018 -0.2869
C -1.0651 -0.7752 -0.1896
C -1.6783 -1.5410 -1.2846
O -1.1924 -1.9004 -2.3047
F -2.9665 -1.8319 -1.0054
H 0.6571 2.1316 -0.3274
H 2.2165 1.6238 -0.3094
H 1.8424 -0.1316 1.0358
H 0.4640 1.3244 2.3454
H 0.7749 -0.6736 -1.1719
H -1.6663 -0.5393 0.6737

14
N[C@@H](O)/C=C/C(=O)F conformer 4, 1.6 kJ/mol
N -0.9651 -1.1263 -1.0561
C -0.2493 -1.1872 0.1851
O 0.8569 -2.0863 0.2051
C 0.3343 0.1436 0.5527
C -0.0572 1.3016 0.0210
C 0.5760 2.5545 0.4598
O 1.4149 2.7201 1.2797
F 0.0699 3.6073 -0.2203
H -1.4933 -1.9704 -1.2225
H -0.3228 -0.9907 -1.8262
H -0.9665 -1.4771 0.9598
H 0.5220 -2.9771 0.0843
H 1.1127 0.1319 1.3047
H -0.8324 1.3561 -0.7271

## N[C@@H](O)/C=C\C(=O)F

1: H9-N1-C2-O3 -54°; N1-C2-O3-H12 -165°; N1-C2-C4-C5 165°; C4-C5-C6-O7 13°; hydrogen bond O3-H···O7 2.11 Å | 0.0
2: H9-N1-C2-O3 -75°; N1-C2-O3-H12 -44°; N1-C2-C4-C5 79°; C4-C5-C6-O7 -10° | 1.9
3: H9-N1-C2-O3 56°; N1-C2-O3-H12 60°; N1-C2-C4-C5 -82°; C4-C5-C6-O7 4°; hydrogen bond O3-H···O7 1.92 Å | 4.6
4: H9-N1-C2-O3 -176°; N1-C2-O3-H12 39°; N1-C2-C4-C5 88°; C4-C5-C6-O7 -13° | 7.7
5: H9-N1-C2-O3 64°; N1-C2-O3-H12 -170°; N1-C2-C4-C5 155°; C4-C5-C6-O7 -167° | 10.1

14
N[C@@H](O)/C=C\C(=O)F conformer 1, 0.0 kJ/mol
N 0.7205 0.0639 2.1505
C 0.2144 0.3777 0.8498
O 0.9660 1.4295 0.2564
C 0.2811 -0.8675 -0.0035
C -0.3519 -1.0617 -1.1667
C -1.1928 -0.0336 -1.7836
O -1.2863 1.1219 -1.5102
F -1.9156 -0.5400 -2.7977
H 1.7128 -0.1313 2.0917
H 0.6116 0.8635 2.7592
H -0.8257 0.6912 0.9545
H 0.4436 1.7568 -0.4844
H 0.8918 -1.6742 0.3835
H -0.2696 -1.9960 -1.6996

14
N[C@@H](O)/C=C\C(=O)F conformer 2, 1.9 kJ/mol
N -0.9671 1.0022 -1.1210
C -0.0619 1.0465 0.0084
O -0.3330 2.1949 0.7805
C -0.1942 -0.1070 0.9671
C 0.2978 -1.3418 0.8063
C 1.0588 -1.7419 -0.3803
O 1.2225 -1.1540 -1.4008
F 1.6038 -2.9636 -0.2134
H -1.8962 0.7283 -0.8268
H -0.6333 0.3310 -1.8005
H 0.9493 1.0749 -0.3997
H -0.4415 2.9157 0.1543
H -0.7547 0.1156 1.8672
H 0.1499 -2.1007 1.5587

14
N[C@@H](O)/C=C\C(=O)F conformer 3, 4.6 kJ/mol
N -1.2320 -0.9010 1.0947
C -1.2509 -0.0295 -0.0517
O -1.2216 1.3529 0.2135
C -0.1632 -0.5013 -0.9976
C 1.1532 -0.2509 -0.9817
C 1.8455 0.5507 0.0289
O 1.4236 1.0653 1.0183
F 3.1525 0.6548 -0.2599
H -2.0028 -0.6781 1.7099
H -0.3716 -0.7869 1.6147
H -2.2020 -0.1806 -0.5589
H -0.4089 1.5366 0.6983
H -0.5119 -1.1564 -1.7861
H 1.7902 -0.6754 -1.7422

14
N[C@@H](O)/C=C\C(=O)F conformer 4, 7.7 kJ/mol
N 0.3177 -1.0088 1.4331
C 0.3199 -0.9801 -0.0172
O 0.1694 -2.2956 -0.4951
C -0.8258 -0.1192 -0.4902
C -0.8132 1.2040 -0.6858
C 0.3688 2.0286 -0.4120
O 1.3568 1.7420 0.1821
F 0.2232 3.2652 -0.9284
H 0.3598 -0.0654 1.7972
H 1.1535 -1.4851 1.7503
H 1.2547 -0.6221 -0.4501
H -0.4661 -2.7213 0.0893
H -1.7377 -0.6619 -0.7071
H -1.6812 1.7197 -1.0663

## NN(/C=C/NO)[C@@]1(NO)CCCN(CO/C=N/O)[C@@H]1C(F)(F)F

1: H24-N1-N2-C3 78°; N1-N2-C3-C4 -130°; C3-C4-N5-O6 -23°; C4-N5-O6-H29 123°; N1-N2-C7-N8 -44°; N2 on C7 axial; N8 on C7 equatorial; C14 on N13 equatorial; C20 on C19 axial | 0.0
2: H24-N1-N2-C3 50°; N1-N2-C3-C4 11°; C3-C4-N5-O6 112°; C4-N5-O6-H29 127°; N1-N2-C7-N8 83°; N2 on C7 axial; N8 on C7 equatorial; C14 on N13 axial; C20 on C19 axial | 9.0
3: H24-N1-N2-C3 53°; N1-N2-C3-C4 6°; C3-C4-N5-O6 -13°; C4-N5-O6-H29 123°; N1-N2-C7-N8 60°; N2 on C7 axial; N8 on C7 equatorial; C14 on N13 axial; C20 on C19 axial | 10.1
4: H24-N1-N2-C3 46°; N1-N2-C3-C4 4°; C3-C4-N5-O6 -113°; C4-N5-O6-H29 -128°; N1-N2-C7-N8 72°; N2 on C7 axial; N8 on C7 equatorial; C14 on N13 equatorial; C20 on C19 axial | 14.2
5: H24-N1-N2-C3 66°; N1-N2-C3-C4 160°; C3-C4-N5-O6 19°; C4-N5-O6-H29 -89°; N1-N2-C7-N8 -95°; N2 on C7 axial; N8 on C7 equatorial; C14 on N13 axial; C20 on C19 axial; hydrogen bond O6-H···O18 2.08 Å | 21.3

## NN(/C=C/NO)[C@@]1(NO)CCCN(CO/C=N\O)[C@@H]1C(F)(F)F

1: H24-N1-N2-C3 51°; N1-N2-C3-C4 13°; C3-C4-N5-O6 116°; C4-N5-O6-H29 127°; N1-N2-C7-N8 63°; N2 on C7 axial; N8 on C7 equatorial; C14 on N13 axial; C20 on C19 axial | 0.0
2: H24-N1-N2-C3 97°; N1-N2-C3-C4 3°; C3-C4-N5-O6 -11°; C4-N5-O6-H29 126°; N1-N2-C7-N8 72°; N2 on C7 axial; N8 on C7 equatorial; C14 on N13 equatorial; C20 on C19 axial; hydrogen bond N1-H···O9 2.10 Å | 6.3
3: H24-N1-N2-C3 98°; N1-N2-C3-C4 -152°; C3-C4-N5-O6 109°; C4-N5-O6-H29 129°; N1-N2-C7-N8 88°; N2 on C7 axial; N8 on C7 equatorial; C14 on N13 equatorial; C20 on C19 axial | 9.1
4: H24-N1-N2-C3 70°; N1-N2-C3-C4 -11°; C3-C4-N5-O6 -110°; C4-N5-O6-H29 -128°; N1-N2-C7-N8 -116°; N2 on C7 axial; N8 on C7 equatorial; C14 on N13 axial; C20 on C19 axial | 16.7